## Bond lengths and angles, calculated (gas phase, atoms numbered as in the SMILES, hydrogens last)

### COCCCCN

| bond | length (Å) |
| --- | --- |
| C1-O2 | 1.406 |
| O2-C3 | 1.414 |
| C3-C4 | 1.512 |
| C4-C5 | 1.526 |
| C5-C6 | 1.520 |
| C6-N7 | 1.464 |

| angle | value (degrees) |
| --- | --- |
| C1-O2-C3 | 111.4 |
| O2-C3-C4 | 109.1 |
| C3-C4-C5 | 113.4 |
| C4-C5-C6 | 114.2 |
| C5-C6-N7 | 110.8 |

### COc1ccc([C@H](CN)CS(C)(=O)=O)cc1

| bond | length (Å) |
| --- | --- |
| C1-O2 | 1.415 |
| O2-C3 | 1.358 |
| C3:C4 | 1.391 |
| C4:C5 | 1.396 |
| C5:C6 | 1.388 |
| C6-C7 | 1.508 |
| C7-C8 | 1.532 |
| C8-N9 | 1.459 |
| C7-C10 | 1.527 |
| C10-S11 | 1.780 |
| S11-C12 | 1.768 |
| S11=O13 | 1.435 |
| S11=O14 | 1.437 |
| C6:C15 | 1.400 |
| C15:C16 | 1.383 |
| C16:C3 | 1.397 |

| angle | value (degrees) |
| --- | --- |
| C1-O2-C3 | 116.9 |
| O2-C3-C4 | 124.6 |
| O2-C3-C16 | 115.7 |
| C4-C3-C16 | 119.6 |
| C3-C4-C5 | 119.4 |
| C4-C5-C6 | 121.7 |
| C5-C6-C7 | 120.8 |
| C5-C6-C15 | 117.9 |
| C7-C6-C15 | 121.3 |
| C6-C7-C8 | 111.1 |
| C6-C7-C10 | 113.0 |
| C8-C7-C10 | 109.9 |
| C7-C8-N9 | 110.5 |
| C7-C10-S11 | 114.7 |

### CP(C)[C@H](CN)C[C@@H]1CO1

| bond | length (Å) |
| --- | --- |
| C1-P2 | 1.838 |
| P2-C3 | 1.839 |
| P2-C4 | 1.858 |
| C4-C5 | 1.529 |
| C5-N6 | 1.463 |
| C4-C7 | 1.535 |
| C7-C8 | 1.502 |
| C8-C9 | 1.461 |
| C9-O10 | 1.432 |
| O10-C8 | 1.439 |

| angle | value (degrees) |
| --- | --- |
| C1-P2-C3 | 98.1 |
| C1-P2-C4 | 99.7 |
| C3-P2-C4 | 99.3 |
| P2-C4-C5 | 110.6 |
| P2-C4-C7 | 111.0 |
| C5-C4-C7 | 111.9 |
| C4-C5-N6 | 110.9 |
| C4-C7-C8 | 114.2 |
| C7-C8-C9 | 120.9 |
| C7-C8-O10 | 116.0 |
| C9-C8-O10 | 59.2 |
| C8-C9-O10 | 59.7 |
| C9-O10-C8 | 61.2 |

### CP(C)[C@H](CN)CCC(=O)O

| bond | length (Å) |
| --- | --- |
| C1-P2 | 1.837 |
| P2-C3 | 1.838 |
| P2-C4 | 1.859 |
| C4-C5 | 1.531 |
| C5-N6 | 1.462 |
| C4-C7 | 1.531 |
| C7-C8 | 1.532 |
| C8-C9 | 1.500 |
| C9=O10 | 1.205 |
| C9-O11 | 1.353 |

| angle | value (degrees) |
| --- | --- |
| C1-P2-C3 | 98.3 |
| C1-P2-C4 | 100.3 |
| C3-P2-C4 | 99.6 |
| P2-C4-C5 | 109.8 |
| P2-C4-C7 | 110.1 |
| C5-C4-C7 | 112.6 |
| C4-C5-N6 | 110.8 |
| C4-C7-C8 | 113.6 |
| C7-C8-C9 | 111.7 |
| C8-C9-O10 | 126.2 |
| C8-C9-O11 | 111.9 |
| O10-C9-O11 | 121.9 |